## Conformers (calculated, gas phase, atoms numbered as in the SMILES, hydrogens last, from a machine-learned potential, ±0.4 kJ/mol)

### NC(=O)NC(=S)Nc1ccccc1

| conformer | shape | energy above the lowest (kJ/mol) |
| --- | --- | --- |
| 1 | H14-N1-C2-O3 -12°; N1-C2-N4-C5 178°; C2-N4-C5-S6 180°; N4-C5-N7-C8 179°; C5-N7-C8-C9 -174°; hydrogen bond N7-H···O3 1.78 Å | 0.0 |
| 2 | H14-N1-C2-O3 175°; N1-C2-N4-C5 1°; C2-N4-C5-S6 5°; N4-C5-N7-C8 3°; C5-N7-C8-C9 56° | 5.4 |
| 3 | H14-N1-C2-O3 -177°; N1-C2-N4-C5 1°; C2-N4-C5-S6 -5°; N4-C5-N7-C8 -179°; C5-N7-C8-C9 126° | 18.7 |
| 4 | H14-N1-C2-O3 144°; N1-C2-N4-C5 -13°; C2-N4-C5-S6 168°; N4-C5-N7-C8 -179°; C5-N7-C8-C9 -48° | 29.1 |

### C#C/C=C\N[C@H](C=C)c1ccc(F)cc1

| conformer | shape | energy above the lowest (kJ/mol) |
| --- | --- | --- |
| 1 | C3-C4-N5-C6 -149°; C4-N5-C6-C7 -170°; N5-C6-C7-C8 -123°; N5-C6-C9-C10 -154° | 0.0 |
| 2 | C3-C4-N5-C6 153°; C4-N5-C6-C7 -178°; N5-C6-C7-C8 120°; N5-C6-C9-C10 39° | 1.1 |
| 3 | C3-C4-N5-C6 -153°; C4-N5-C6-C7 -60°; N5-C6-C7-C8 122°; N5-C6-C9-C10 -138° | 1.3 |
| 4 | C3-C4-N5-C6 -156°; C4-N5-C6-C7 -74°; N5-C6-C7-C8 -10°; N5-C6-C9-C10 -107° | 3.0 |
| 5 | C3-C4-N5-C6 -150°; C4-N5-C6-C7 -165°; N5-C6-C7-C8 7°; N5-C6-C9-C10 -108° | 3.7 |

### CCCS(=O)(=O)NCBr

| conformer | shape | energy above the lowest (kJ/mol) |
| --- | --- | --- |
| 1 | C1-C2-C3-S4 176°; C2-C3-S4-O5 175°; C3-S4-N7-C8 76°; S4-N7-C8-Br9 -86° | 0.0 |
| 2 | C1-C2-C3-S4 -180°; C2-C3-S4-O5 68°; C3-S4-N7-C8 79°; S4-N7-C8-Br9 -87° | 3.1 |
| 3 | C1-C2-C3-S4 178°; C2-C3-S4-O5 -179°; C3-S4-N7-C8 -100°; S4-N7-C8-Br9 114° | 9.4 |
| 4 | C1-C2-C3-S4 76°; C2-C3-S4-O5 175°; C3-S4-N7-C8 -107°; S4-N7-C8-Br9 116° | 13.5 |
| 5 | C1-C2-C3-S4 -70°; C2-C3-S4-O5 -169°; C3-S4-N7-C8 -125°; S4-N7-C8-Br9 -81° | 17.2 |

### CC#CC[C@H](Br)OC(C)=O

| conformer | shape | energy above the lowest (kJ/mol) |
| --- | --- | --- |
| 1 | C3-C4-C5-Br6 -174°; C4-C5-O7-C8 -153°; C5-O7-C8-C9 -178° | 0.0 |
| 2 | C3-C4-C5-Br6 -65°; C4-C5-O7-C8 -92°; C5-O7-C8-C9 -177° | 8.5 |
| 3 | C3-C4-C5-Br6 64°; C4-C5-O7-C8 -85°; C5-O7-C8-C9 -179° | 10.0 |
| 4 | C3-C4-C5-Br6 65°; C4-C5-O7-C8 -85°; C5-O7-C8-C9 -179° | 10.1 |
| 5 | C3-C4-C5-Br6 -72°; C4-C5-O7-C8 59°; C5-O7-C8-C9 176° | 14.3 |

### C=C[C@H](OC/C=C/C=O)c1cccs1

| conformer | shape | energy above the lowest (kJ/mol) |
| --- | --- | --- |
| 1 | C1-C2-C3-O4 -122°; C2-C3-O4-C5 167°; C3-O4-C5-C6 -82°; O4-C5-C6-C7 -5°; C6-C7-C8-O9 -178° | 0.0 |
| 2 | C1-C2-C3-O4 -124°; C2-C3-O4-C5 171°; C3-O4-C5-C6 177°; O4-C5-C6-C7 -2°; C6-C7-C8-O9 180° | 0.0 |
| 3 | C1-C2-C3-O4 -125°; C2-C3-O4-C5 171°; C3-O4-C5-C6 172°; O4-C5-C6-C7 133°; C6-C7-C8-O9 -179° | 3.3 |
| 4 | C1-C2-C3-O4 -124°; C2-C3-O4-C5 171°; C3-O4-C5-C6 -178°; O4-C5-C6-C7 -135°; C6-C7-C8-O9 179° | 3.4 |
| 5 | C1-C2-C3-O4 11°; C2-C3-O4-C5 80°; C3-O4-C5-C6 -168°; O4-C5-C6-C7 3°; C6-C7-C8-O9 -179° | 4.5 |

### C#CC/C=C/c1cccc([C@H]2CO2)c1

| conformer | shape | energy above the lowest (kJ/mol) |
| --- | --- | --- |
| 1 | C2-C3-C4-C5 0°; C4-C5-C6-C7 179°; C9-C10-C11-C12 129° | 0.0 |
| 2 | C2-C3-C4-C5 0°; C4-C5-C6-C7 5°; C9-C10-C11-C12 132° | 0.7 |
| 3 | C2-C3-C4-C5 -1°; C4-C5-C6-C7 -180°; C9-C10-C11-C12 -48° | 0.8 |
| 4 | C2-C3-C4-C5 -1°; C4-C5-C6-C7 -16°; C9-C10-C11-C12 -48° | 0.9 |
| 5 | C2-C3-C4-C5 -124°; C4-C5-C6-C7 161°; C9-C10-C11-C12 -48° | 3.2 |